Conformers of CC(=O)O[C@H](CC(F)F)c1ccc(C#N)cc1 (computed, gas phase, atoms numbered as in the SMILES, hydrogens last, machine-learned potential, ±0.4 kJ/mol)

conformer	shape	energy above the lowest (kJ/mol)
1	C1-C2-O4-C5 -177°; C2-O4-C5-C6 -162°; O4-C5-C6-C7 63°; C5-C6-C7-F8 180°; O4-C5-C10-C11 -126°	0.00
2	C1-C2-O4-C5 -177°; C2-O4-C5-C6 -161°; O4-C5-C6-C7 180°; C5-C6-C7-F8 -59°; O4-C5-C10-C11 49°	1.46
3	C1-C2-O4-C5 177°; C2-O4-C5-C6 -95°; O4-C5-C6-C7 63°; C5-C6-C7-F8 -75°; O4-C5-C10-C11 -138°	3.61
4	C1-C2-O4-C5 177°; C2-O4-C5-C6 -76°; O4-C5-C6-C7 -60°; C5-C6-C7-F8 -172°; O4-C5-C10-C11 24°	6.50